Computed enthalpies of homolysis (isolated molecules, 298.15 K, ±1.8 kJ/mol)

NC(=O)C1CC1C(=O)O

bond: radicals formed; enthalpy of homolysis (kJ/mol)
N-H: [NH]C(=O)C1CC1C(=O)O + hydrogen atom ([H]); 472.0
C-H: NC(=O)C1[CH]C1C(=O)O + hydrogen atom ([H]); 468.2
C-H: NC(=O)[C]1CC1C(=O)O + hydrogen atom ([H]); 462.6
O-H: NC(=O)C1CC1C([O])=O + hydrogen atom ([H]); 460.7
C-O: NC(=O)C1CC1[C]=O + hydroxyl radical ([OH]); 459.6
C-H: NC(=O)C1C[C]1C(=O)O + hydrogen atom ([H]); 457.2
C-C: NC(=O)C1[CH]C1 + O=[C]O; 436.2
C-N: amino radical ([NH2]) + O=[C]C1CC1C(=O)O; 419.3
C-C: N[C]=O + O=C(O)C1[CH]C1; 414.3

NC1CC1C(=O)O

C-H: NC1[CH]C1C(=O)O + hydrogen atom ([H]); 463.0
O-H: NC1CC1C([O])=O + hydrogen atom ([H]); 458.2
C-O: NC1CC1[C]=O + hydroxyl radical ([OH]); 457.8
C-H: NC1C[C]1C(=O)O + hydrogen atom ([H]); 456.1
C-C: NC1[CH]C1 + O=[C]O; 439.0
C-H: N[C]1CC1C(=O)O + hydrogen atom ([H]); 423.0
N-H: [NH]C1CC1C(=O)O + hydrogen atom ([H]); 405.1
C-N: amino radical ([NH2]) + O=C(O)C1[CH]C1; 404.7

NC1CC1Cl

C-H: NC1[CH]C1Cl + hydrogen atom ([H]); 452.7
C-H: NC1C[C]1Cl + hydrogen atom ([H]); 442.7
C-H: N[C]1CC1Cl + hydrogen atom ([H]); 416.3
N-H: [NH]C1CC1Cl + hydrogen atom ([H]); 408.9
C-N: amino radical ([NH2]) + ClC1[CH]C1; 398.6
C-Cl: NC1[CH]C1 + chlorine atom ([Cl]); 386.9

NCC1CC1C(N)=O

N-H: [NH]C(=O)C1CC1CN + hydrogen atom ([H]); 467.7
C-H: NCC1[CH]C1C(N)=O + hydrogen atom ([H]); 460.5
C-H: NC[C]1CC1C(N)=O + hydrogen atom ([H]); 444.9
C-H: NCC1C[C]1C(N)=O + hydrogen atom ([H]); 438.6
N-H: [NH]CC1CC1C(N)=O + hydrogen atom ([H]); 421.0
C-C: NCC1[CH]C1 + N[C]=O; 413.9
C-N: NCC1CC1[C]=O + amino radical ([NH2]); 413.0
C-H: N[CH]C1CC1C(N)=O + hydrogen atom ([H]); 387.6
C-C: [CH2]N + NC(=O)C1[CH]C1; 385.9
C-N: amino radical ([NH2]) + [CH2]C1CC1C(N)=O; 346.4

carboxycyclopropane (O=C(O)C1CC1)

O-H: [O]C(=O)C1CC1 + hydrogen atom ([H]); 459.1
C-H: O=C(O)C1[CH]C1 + hydrogen atom ([H]); 458.8
C-O: O=[C]C1CC1 + hydroxyl radical ([OH]); 458.6
C-H: O=C(O)[C]1CC1 + hydrogen atom ([H]); 455.2
C-C: O=[C]O + [CH]1CC1; 436.1

O=C(O)C1CC1F

C-F: O=C(O)C1[CH]C1 + fluorine atom ([F]); 500.2
C-O: O=[C]C1CC1F + hydroxyl radical ([OH]); 468.3
C-H: O=C(O)C1[CH]C1F + hydrogen atom ([H]); 464.7
O-H: [O]C(=O)C1CC1F + hydrogen atom ([H]); 462.6
C-H: O=C(O)[C]1CC1F + hydrogen atom ([H]); 458.6
C-H: O=C(O)C1C[C]1F + hydrogen atom ([H]); 458.4
C-C: O=[C]O + FC1[CH]C1; 430.7

carboxymethylcyclopropane (O=C(O)CC1CC1)

O-H: [O]C(=O)CC1CC1 + hydrogen atom ([H]); 457.7
C-O: O=[C]CC1CC1 + hydroxyl radical ([OH]); 457.0
C-H: O=C(O)CC1[CH]C1 + hydrogen atom ([H]); 455.7
C-H: O=C(O)C[C]1CC1 + hydrogen atom ([H]); 446.5
C-C: [CH2]C(=O)O + [CH]1CC1; 396.1
C-H: O=C(O)[CH]C1CC1 + hydrogen atom ([H]); 376.9
C-C: O=[C]O + [CH2]C1CC1; 375.7

O=C(O)CC1CC1S

O-H: [O]C(=O)CC1CC1S + hydrogen atom ([H]); 457.1
C-O: O=[C]CC1CC1S + hydroxyl radical ([OH]); 457.0
C-H: O=C(O)CC1[CH]C1S + hydrogen atom ([H]); 452.7
C-H: O=C(O)C[C]1CC1S + hydrogen atom ([H]); 442.4
C-H: O=C(O)CC1C[C]1S + hydrogen atom ([H]); 420.9
C-C: [CH2]C(=O)O + SC1[CH]C1; 396.9
C-H: O=C(O)[CH]C1CC1S + hydrogen atom ([H]); 378.9
C-C: O=[C]O + [CH2]C1CC1S; 376.2
C-S: O=C(O)CC1[CH]C1 + sulfanyl radical ([SH]); 352.1
S-H: O=C(O)CC1CC1[S] + hydrogen atom ([H]); 350.2